Distorted molecules: computed positions (Å) and forces (kcal/mol/Å, ±0.2); atoms in the order of the SMILES, hydrogens last

C#CCC(=O)/C=C/[C@H](O)N(C)C

Energy above the relaxed shape: 6.4 kcal/mol

25
positions, forces
C 2.807 1.083 -0.914 0.8 0.2 0.8
C 1.994 0.882 -1.780 -0.5 0.1 -1.1
C 0.996 0.661 -2.824 0.5 0.0 0.6
C -0.372 1.251 -2.475 -3.5 1.9 0.5
O -0.836 2.138 -3.161 0.2 1.2 -1.4
C -1.120 0.719 -1.320 34.6 -37.8 13.3
C -0.618 -0.338 -0.587 -132.1 81.2 14.6
C -1.412 -0.844 0.631 19.2 -6.5 -9.5
O -2.615 -0.141 0.792 5.7 2.1 -7.4
N -0.631 -0.776 1.857 -1.0 -0.5 3.2
C -0.073 0.548 2.106 -0.2 0.1 -0.1
C 0.396 -1.799 1.928 -1.0 0.3 0.2
H 3.532 1.269 -0.161 -0.2 -0.2 -0.2
H 1.311 1.136 -3.750 0.1 0.0 -0.3
H 0.890 -0.409 -3.008 0.0 -0.1 -0.3
H -2.063 1.205 -1.112 0.7 -4.0 3.8
H 0.254 -0.779 -0.785 75.6 -37.6 -17.7
H -1.607 -1.910 0.459 -1.3 0.0 1.5
H -2.950 -0.392 1.657 1.6 -0.5 -0.4
H 0.279 0.591 3.135 0.0 0.0 0.2
H -0.847 1.300 1.971 0.1 -0.2 0.0
H 0.765 0.786 1.439 0.0 0.1 -0.1
H -0.047 -2.780 1.758 0.1 0.1 0.0
H 0.834 -1.790 2.924 0.1 0.0 0.0
H 1.209 -1.648 1.204 0.3 0.0 -0.3

CO[C@](O)([SiH3])CC1CC1

Energy above the relaxed shape: 8.5 kcal/mol

23
positions, forces
C 2.316 0.755 1.485 7.0 12.3 -17.2
O 1.548 0.195 0.397 23.6 10.8 31.0
C 0.256 -0.198 0.790 -8.2 45.1 -29.3
O -0.533 0.985 1.133 24.4 -59.3 73.0
Si 0.126 -1.355 2.259 -2.0 -16.6 9.2
C -0.276 -0.773 -0.498 -56.7 -33.9 0.0
C -0.379 0.175 -1.649 4.0 10.4 7.1
C -1.339 -0.081 -2.763 8.9 -8.1 -3.3
C -1.609 1.021 -1.823 -10.5 42.1 -1.5
H 3.266 1.131 1.057 -14.3 -6.0 2.6
H 1.789 1.606 1.953 3.1 -12.2 -4.1
H 2.572 -0.005 2.223 -3.4 -1.1 1.8
H -0.702 1.463 0.378 -11.2 34.1 -65.7
H 0.393 -0.652 3.522 -2.0 1.1 1.0
H -1.240 -1.955 2.248 7.0 3.9 1.0
H 1.141 -2.441 2.116 -4.8 4.8 -1.0
H 0.308 -1.646 -0.811 -0.9 1.1 6.2
H -1.347 -1.116 -0.279 30.4 2.4 -7.0
H 0.547 0.645 -1.905 7.5 5.1 -5.1
H -1.043 0.193 -3.747 4.6 -0.5 -12.2
H -1.921 -0.968 -2.684 -9.7 -10.2 -0.3
H -2.460 0.901 -1.156 7.4 1.2 1.1
H -1.475 2.060 -2.225 -4.3 -26.5 12.6

BrC/C=C\[C@H]1CO1

Energy above the relaxed shape: 15.5 kcal/mol

14
positions, forces
Br -2.937 -1.771 -0.867 -0.3 0.0 -0.1
C -1.649 -1.188 0.490 0.7 -0.1 -0.1
C -0.264 -1.436 0.019 0.0 -1.5 0.0
C 0.634 -0.496 -0.290 0.4 2.6 -2.2
C 0.426 0.961 -0.250 -25.7 -27.5 39.9
C 1.541 1.857 0.076 51.6 21.5 153.7
O 1.168 1.713 -1.111 -32.3 2.3 -213.5
H -1.872 -0.145 0.675 -0.2 0.2 0.1
H -1.893 -1.777 1.368 -0.1 0.1 0.1
H 0.019 -2.476 -0.080 -0.1 0.3 0.3
H 1.620 -0.800 -0.620 0.5 -0.7 -0.1
H -0.575 1.326 -0.066 0.0 1.2 -1.2
H 2.507 1.426 0.308 4.0 -0.7 11.4
H 1.330 2.825 0.511 1.5 2.3 11.8